**Calculated proton affinity by substituent (isolated molecules, 298.15 K, ±1.9 kJ/mol)**

substituent: molecule; product; proton affinity (kJ/mol)
cyano: N#CCOC(=O)CO; N#CCOC(=O)C[OH2+]; 756.0
nitro: O=C(CO)OC[N+](=O)[O-]; O=C(C[OH2+])OC[N+](=O)[O-]; 759.6
formyl: O=CCOC(=O)CO; O=CCOC(=O)C[OH2+]; 798.1
hydroxymethyl: O=C(CO)OCCO; O=C(C[OH2+])OCCO; 804.0
benzyl: O=C(CO)OCCc1ccccc1; O=C(C[OH2+])OCCc1ccccc1; 820.8